# Conformers of CC[C@]1(/C=N/O)CNC[C@@H](C(=O)OC)C[C@@H]1N (computed, isolated molecules, atoms numbered as in the SMILES, hydrogens last, machine-learned potential, ±0.1 kcal/mol)

{"conformer": "1", "shape": "C1-C2-C3-C4 71°; C2-C3-C4-N5 20°; C4-N5-O6-H24 178°; C9-C10-C11-O12 14°; C10-C11-O13-C14 -177°", "delta_e_kcal_per_mol": 0.00}
{"conformer": "2", "shape": "C1-C2-C3-C4 -60°; C2-C3-C4-N5 155°; C4-N5-O6-H24 179°; C9-C10-C11-O12 15°; C10-C11-O13-C14 -178°; hydrogen bond N17-H···N5 2.22 Å", "delta_e_kcal_per_mol": 1.98}
{"conformer": "3", "shape": "C1-C2-C3-C4 44°; C2-C3-C4-N5 105°; C4-N5-O6-H24 -178°; C9-C10-C11-O12 102°; C10-C11-O13-C14 177°", "delta_e_kcal_per_mol": 2.10}
{"conformer": "4", "shape": "C1-C2-C3-C4 -66°; C2-C3-C4-N5 144°; C4-N5-O6-H24 -180°; C9-C10-C11-O12 34°; C10-C11-O13-C14 -177°; hydrogen bond N17-H···N5 2.21 Å", "delta_e_kcal_per_mol": 2.40}
{"conformer": "5", "shape": "C1-C2-C3-C4 49°; C2-C3-C4-N5 -138°; C4-N5-O6-H24 -178°; C9-C10-C11-O12 -70°; C10-C11-O13-C14 -177°", "delta_e_kcal_per_mol": 2.41}